**Bond dissociation enthalpy by substituent (calculated, gas phase, 298.15 K, ±3 kJ/mol)**

substituent: molecule, product, bond dissociation enthalpy (kJ/mol)
- acetyl: CC(=O)CC(=O)Nc1cccc(S(C)(=O)=O)c1, CC(=O)CC(=O)Nc1[c]c(S(C)(=O)=O)ccc1 + [H], 476.5
- methylsulfonyl: CS(=O)(=O)CC(=O)Nc1cccc(S(C)(=O)=O)c1, CS(=O)(=O)CC(=O)Nc1[c]c(S(C)(=O)=O)ccc1 + [H], 476.5
- aminomethyl: CS(=O)(=O)c1cccc(NC(=O)CCN)c1, CS(=O)(=O)c1[c]c(NC(=O)CCN)ccc1 + [H], 476.9
- cyclopropyl: CS(=O)(=O)c1cccc(NC(=O)CC2CC2)c1, CS(=O)(=O)c1[c]c(NC(=O)CC2CC2)ccc1 + [H], 478.0
- trifluoromethyl: CS(=O)(=O)c1cccc(NC(=O)CC(F)(F)F)c1, CS(=O)(=O)c1[c]c(NC(=O)CC(F)(F)F)ccc1 + [H], 481.8